**Tautomers, computed (gas phase, 298.15 K, ±1.4 to 3 kJ/mol)**

tautomer A,tautomer B,ΔH (A to B) (kJ/mol),ΔG (A to B) (kJ/mol),B at equilibrium (%)
C=C(O)Oc1cocc1Br,CC(=O)Oc1cocc1Br,-109.1,-111.0,>99
C=C(N)c1ccc(N)cc1,CC(=N)c1ccc(N)cc1,-18.7,-19.5,>99
CC(N)=C1C=CC(=N)C=C1,CC(=N)c1ccc(N)cc1,-77.2,-74.6,>99
CC(=N)C1C=CC(=N)C=C1,CC(=N)c1ccc(N)cc1,-117.6,-115.5,>99
C=C(N)C1C=CC(=N)C=C1,CC(=N)c1ccc(N)cc1,-131.1,-130.3,>99
N=CCC=CCF,NC=CC=CCF,-18.1,-16.6,>99
NC(=O)c1cccc(OC=[N+]([O-])O)c1,NC(=O)c1cccc(OC[N+](=O)[O-])c1,-66.9,-64.4,>99
N=C(O)c1cccc(OC[N+](=O)[O-])c1,NC(=O)c1cccc(OC[N+](=O)[O-])c1,-50.6,-51.7,>99
N=C(O)c1cccc(OC=[N+]([O-])O)c1,NC(=O)c1cccc(OC[N+](=O)[O-])c1,-114.3,-112.9,>99
C=C(O)c1cc2ccc([N+](=O)[O-])cc2o1,CC(=O)c1cc2ccc([N+](=O)[O-])cc2o1,-41.9,-44.2,>99
OC(O)=C1CSCCC1(F)Br,O=C(O)C1CSCCC1(F)Br,-82.9,-81.8,>99
CN(C)c1cccc(N=C(O)CS(C)(=O)=O)c1,CN(C)c1cccc(NC(=O)CS(C)(=O)=O)c1,-50.5,-51.8,>99
CN(C)c1cccc(NC(O)=CS(C)(=O)=O)c1,CN(C)c1cccc(NC(=O)CS(C)(=O)=O)c1,-61.4,-62.7,>99
Nc1ccc(CN=C(O)CC(F)F)cc1,Nc1ccc(CNC(=O)CC(F)F)cc1,-60.7,-61.7,>99
Nc1ccc(CNC(O)=CC(F)F)cc1,Nc1ccc(CNC(=O)CC(F)F)cc1,-91.4,-91.5,>99
C=C(O)OCNCF,CC(=O)OCNCF,-115.0,-116.6,>99
C=CCOC(O)=CC,C=CCOC(=O)CC,-107.4,-105.9,>99
NCC1CCCC(=C(N)O)N1,NCC1CCCC(C(N)=O)N1,-102.2,-100.1,>99
N=C(O)C1CCCC(CN)N1,NCC1CCCC(C(N)=O)N1,-56.0,-56.2,>99
C#CC1CC(O)=N1,C#CC1CC(=O)N1,-63.3,-65.0,>99
C#CC1C=C(O)N1,C#CC1CC(=O)N1,-130.2,-131.4,>99